Computed positions (Å) and forces (eV/Å, ±0.009), distorted molecules. Atoms in the order of the SMILES, hydrogens last

## CC(=O)NC/C=N/O

Energy above the relaxed shape: 0.26 eV

atom x y z Fx Fy Fz
C1 -1.53 1.87 -1.33 -1.31 -0.54 0.57
C2 -1.54 0.54 -0.54 0.11 1.76 -1.77
O3 -2.56 -0.08 -0.43 -0.72 -0.86 0.65
N4 -0.34 0.14 -0.11 -2.24 -1.75 0.92
C5 -0.25 -1.10 0.61 1.91 -0.07 -0.34
C6 1.22 -1.37 0.99 -2.44 -1.15 0.68
N7 2.09 -0.53 0.68 1.12 -0.05 0.24
O8 3.34 -0.98 1.17 -0.28 0.00 -0.11
H9 -1.96 1.70 -2.32 0.26 -0.04 0.33
H10 -0.57 2.29 -1.39 0.99 0.50 -0.21
H11 -2.20 2.57 -0.81 0.28 -0.27 -0.17
H12 0.46 0.64 -0.29 2.23 1.39 -0.44
H13 -0.58 -1.92 -0.03 -0.19 -0.21 -0.16
H14 -0.91 -1.09 1.46 -0.12 -0.04 0.53
H15 1.41 -2.32 1.56 0.14 1.01 -0.60
H16 3.94 -0.28 0.90 0.27 0.31 -0.13

## C=C[C@@H](N/C=C/SC)OC

Energy above the relaxed shape: 0.16 eV

atom x y z Fx Fy Fz
C1 2.23 2.26 1.94 0.01 0.01 0.01
C2 1.22 2.62 1.15 -0.04 0.02 -0.01
C3 0.47 1.68 0.25 0.05 -0.01 0.03
N4 0.63 0.32 0.65 -0.01 0.00 -0.03
C5 0.57 -0.72 -0.25 -0.01 -0.01 0.02
C6 0.30 -2.00 0.04 0.01 0.02 -0.01
S7 0.49 -3.25 -1.16 0.00 0.00 0.00
C8 -1.22 -3.80 -1.35 -0.01 -0.02 0.00
O9 -0.87 2.14 0.26 -0.07 -0.08 -0.19
C10 -1.68 1.50 -0.71 0.99 0.26 -1.96
H11 2.73 2.99 2.56 0.00 0.00 0.00
H12 2.57 1.24 1.98 0.01 -0.02 0.01
H13 0.88 3.65 1.11 0.01 -0.02 0.00
H14 0.86 1.75 -0.78 -0.03 0.01 0.00
H15 0.34 0.12 1.59 0.00 0.00 0.01
H16 0.81 -0.44 -1.27 0.00 -0.01 0.00
H17 0.04 -2.30 1.05 0.00 0.00 0.01
H18 -1.22 -4.65 -2.04 0.00 0.01 0.00
H19 -1.63 -4.12 -0.39 0.00 0.00 0.00
H20 -1.84 -3.01 -1.77 0.00 0.01 0.00
H21 -1.82 0.44 -0.48 0.07 0.01 -0.10
H22 -1.20 1.60 -1.81 -1.03 -0.23 2.31
H23 -2.64 2.00 -0.69 0.03 0.04 -0.09

## CN(C)/C=C/C=C\C(=O)O

Energy above the relaxed shape: 10.14 eV

atom x y z Fx Fy Fz
C1 0.78 0.92 1.98 4.51 -2.11 4.68
N2 1.51 -0.34 1.46 -0.36 7.88 5.08
C3 1.87 -1.27 2.31 13.22 -2.39 -0.23
C4 0.87 -0.81 0.58 -10.84 1.60 -13.66
C5 -0.20 -0.13 -0.50 1.88 5.18 10.45
C6 -0.68 -0.57 -1.63 -0.51 -3.94 -7.43
C7 -1.58 -0.14 -2.73 4.73 7.03 16.34
C8 -2.27 1.17 -2.26 5.92 -3.89 -0.35
O9 -1.85 1.95 -1.43 -1.88 0.30 -0.35
O10 -3.02 1.26 -3.26 -6.59 6.32 -2.97
H11 -0.17 0.66 2.43 -0.57 0.14 -0.87
H12 1.47 1.02 2.99 -1.57 1.02 -2.43
H13 0.90 1.68 1.24 -0.32 0.60 -0.14
H14 2.51 -2.28 1.71 -2.32 2.96 1.59
H15 1.43 -1.64 3.09 -4.21 -2.00 4.41
H16 2.96 -0.80 2.88 -2.77 -1.32 -1.07
H17 1.17 -1.55 0.04 2.13 -5.38 -2.26
H18 -0.72 0.94 0.01 1.62 -3.39 -1.71
H19 -0.05 -1.48 -1.93 -1.08 0.57 0.13
H20 -1.71 -0.69 -3.43 -2.12 -6.48 -9.00
H21 -3.48 2.22 -3.25 1.12 -2.71 -0.19